One bond to hydrogen stretched or pressed, calculated positions (Å) and forces (eV/Å, ±0.009). Atoms in the order of the SMILES, hydrogens last

molecule,bond,relaxed length (Å),length (Å),"force on H, away from its neighbour (eV/Å)",energy above the relaxed shape (eV)
CC#Cc1cccc(Cc2ccc(OC)cc2)c1,C7–H24,1.082,0.952,6.655,0.381
CO[C@@H]1CC[C@@H](CC#N)C1=O,C4–H16,1.086,1.412,-4.536,0.999
CS(=O)(=O)/C=C\C=C\CN,C7–H16,1.080,0.951,6.749,0.385
CC(=O)[C@@H]1CCC[C@@H](O[N+](=O)[O-])C1,C1–H15,1.091,1.004,3.696,0.148
C[C@@H](CCN(C)C)C(=O)OO,C7–H25,1.100,0.969,5.993,0.347
N=C/C=C\c1ccco1,C2–H11,1.087,0.999,3.806,0.152

# CC#Cc1cccc(Cc2ccc(OC)cc2)c1

C1: at (5.723, 3.367, -2.142); force (0.007, 0.018, 0.035)
C2: at (4.502, 2.979, -1.446); force (-0.010, -0.006, 0.001)
C3: at (3.488, 2.657, -0.871); force (0.020, 0.009, -0.010)
C4: at (2.285, 2.277, -0.196); force (-0.035, -0.023, -0.006)
C5: at (2.140, 2.494, 1.175); force (0.000, 0.017, 0.054)
C6: at (0.966, 2.114, 1.816); force (0.106, 0.017, -0.095)
C7: at (-0.064, 1.518, 1.101); force (5.360, 1.827, -3.009)
C8: at (0.060, 1.301, -0.273); force (0.117, 0.036, -0.052)
C9: at (-1.070, 0.671, -1.053); force (0.026, -0.002, 0.023)
C10: at (-1.527, -0.643, -0.474); force (-0.020, -0.011, 0.005)
C11: at (-0.650, -1.733, -0.406); force (0.002, -0.012, 0.007)
C12: at (-1.053, -2.944, 0.124); force (0.020, 0.037, -0.009)
C13: at (-2.354, -3.097, 0.613); force (-0.003, 0.003, -0.015)
O14: at (-2.655, -4.325, 1.113); force (-0.017, -0.016, 0.020)
C15: at (-3.966, -4.508, 1.609); force (0.000, 0.027, -0.031)
C16: at (-3.238, -2.027, 0.562); force (-0.038, 0.003, 0.011)
C17: at (-2.813, -0.812, 0.017); force (0.041, -0.001, -0.002)
C18: at (1.237, 1.679, -0.908); force (0.006, 0.014, -0.012)
H19: at (6.394, 3.903, -1.472); force (-0.010, -0.012, -0.013)
H20: at (6.247, 2.491, -2.519); force (0.009, -0.012, -0.004)
H21: at (5.496, 4.016, -2.985); force (-0.003, 0.008, -0.014)
H22: at (2.946, 2.955, 1.728); force (0.002, -0.002, -0.007)
H23: at (0.858, 2.279, 2.879); force (-0.008, -0.005, -0.003)
H24: at (-0.860, 1.247, 1.547); force (-5.561, -1.889, 3.129)
H25: at (-1.917, 1.359, -1.080); force (-0.019, 0.009, -0.008)
H26: at (-0.747, 0.530, -2.086); force (-0.004, 0.000, 0.001)
H27: at (0.364, -1.624, -0.770); force (-0.014, 0.000, 0.001)
H28: at (-0.380, -3.787, 0.174); force (0.009, -0.014, 0.001)
H29: at (-4.167, -3.840, 2.449); force (0.001, -0.002, -0.002)
H30: at (-4.020, -5.538, 1.943); force (0.002, -0.009, 0.007)
H31: at (-4.710, -4.339, 0.827); force (0.008, -0.009, 0.016)
H32: at (-4.247, -2.115, 0.935); force (0.015, -0.003, -0.006)
H33: at (-3.509, 0.016, -0.021); force (-0.012, 0.004, 0.000)
H34: at (1.354, 1.514, -1.971); force (0.004, -0.001, -0.013)

# CO[C@@H]1CC[C@@H](CC#N)C1=O

C1: at (2.292, -2.085, 0.929); force (0.001, -0.003, -0.004)
O2: at (0.988, -2.156, 0.371); force (-0.010, 0.035, -0.021)
C3: at (0.265, -0.967, 0.498); force (-0.083, -0.180, 0.263)
C4: at (-1.224, -1.183, 0.268); force (-1.664, -1.371, 3.008)
C5: at (-1.739, 0.215, -0.090); force (-0.187, -0.060, 0.218)
C6: at (-0.660, 0.769, -1.022); force (0.050, -0.073, -0.053)
C7: at (-0.521, 2.285, -1.124); force (-0.019, 0.039, -0.009)
C8: at (-0.358, 2.894, 0.197); force (0.013, 0.023, 0.086)
N9: at (-0.243, 3.326, 1.264); force (-0.006, -0.026, -0.072)
C10: at (0.626, 0.107, -0.533); force (-0.024, 0.003, -0.043)
O11: at (1.733, 0.383, -0.923); force (-0.028, -0.014, 0.025)
H12: at (2.238, -1.821, 1.989); force (-0.009, 0.000, 0.010)
H13: at (2.908, -1.356, 0.406); force (0.006, 0.002, -0.003)
H14: at (2.725, -3.075, 0.828); force (-0.001, 0.002, -0.001)
H15: at (0.423, -0.514, 1.489); force (0.011, 0.013, -0.025)
H16: at (-1.869, -1.749, 1.389); force (2.063, 1.782, -3.626)
H17: at (-1.343, -1.865, -0.576); force (-0.148, -0.144, 0.228)
H18: at (-1.801, 0.830, 0.810); force (0.005, -0.002, -0.016)
H19: at (-2.725, 0.197, -0.551); force (0.026, -0.013, 0.016)
H20: at (-0.820, 0.381, -2.033); force (0.010, 0.010, 0.013)
H21: at (0.355, 2.528, -1.726); force (-0.018, -0.012, 0.006)
H22: at (-1.396, 2.726, -1.601); force (0.009, -0.010, 0.002)

# CS(=O)(=O)/C=C\C=C\CN

C1: at (2.316, 1.378, 0.952); force (-0.027, -0.006, 0.030)
S2: at (1.007, 2.399, 0.343); force (0.046, 0.062, 0.000)
O3: at (-0.132, 2.182, 1.188); force (-0.022, -0.042, -0.012)
O4: at (1.527, 3.722, 0.161); force (-0.025, -0.052, 0.004)
C5: at (0.690, 1.759, -1.263); force (0.003, 0.001, -0.006)
C6: at (0.048, 0.608, -1.516); force (-0.010, -0.038, -0.089)
C7: at (-0.491, -0.327, -0.548); force (-0.406, -1.431, -6.313)
C8: at (-1.068, -1.472, -0.935); force (-0.022, -0.044, -0.123)
C9: at (-1.656, -2.485, -0.007); force (-0.024, 0.038, -0.001)
N10: at (-1.552, -2.080, 1.387); force (0.003, -0.007, -0.008)
H11: at (1.967, 0.350, 1.006); force (0.006, 0.004, 0.008)
H12: at (3.175, 1.472, 0.296); force (0.017, 0.006, -0.017)
H13: at (2.549, 1.754, 1.947); force (-0.007, -0.006, -0.022)
H14: at (1.074, 2.392, -2.051); force (-0.001, -0.006, 0.008)
H15: at (-0.072, 0.336, -2.559); force (0.002, 0.010, -0.008)
H16: at (-0.432, -0.115, 0.377); force (0.426, 1.517, 6.562)
H17: at (-1.143, -1.699, -1.994); force (-0.006, -0.016, -0.002)
H18: at (-1.112, -3.424, -0.130); force (0.008, -0.015, -0.006)
H19: at (-2.685, -2.686, -0.337); force (0.021, 0.000, 0.004)
H20: at (-1.881, -2.821, 1.990); force (0.009, 0.013, -0.008)
H21: at (-2.138, -1.275, 1.566); force (0.009, 0.013, 0.001)

# CC(=O)[C@@H]1CCC[C@@H](O[N+](=O)[O-])C1

C1: at (1.491, -2.495, -1.927); force (-2.353, 0.856, -2.400)
C2: at (0.203, -2.105, -1.247); force (-0.073, 0.025, -0.066)
O3: at (-0.741, -2.864, -1.200); force (0.006, 0.003, 0.018)
C4: at (0.150, -0.732, -0.600); force (0.019, -0.034, 0.007)
C5: at (1.145, -0.651, 0.566); force (-0.021, 0.012, 0.001)
C6: at (1.081, 0.716, 1.239); force (0.033, -0.026, -0.011)
C7: at (-0.330, 1.036, 1.715); force (-0.028, 0.011, 0.011)
C8: at (-1.341, 0.930, 0.585); force (0.035, -0.017, -0.020)
O9: at (-1.047, 1.909, -0.454); force (-0.006, -0.016, 0.004)
N10: at (-1.435, 3.217, -0.149); force (-0.014, 0.008, 0.042)
O11: at (-1.098, 4.008, -0.985); force (0.007, 0.007, -0.019)
O12: at (-2.048, 3.404, 0.873); force (0.005, -0.004, -0.020)
C13: at (-1.261, -0.406, -0.130); force (-0.028, 0.029, 0.002)
H14: at (1.319, -3.359, -2.559); force (-0.052, 0.010, -0.064)
H15: at (2.176, -2.734, -1.233); force (2.521, -0.875, 2.557)
H16: at (1.893, -1.668, -2.512); force (-0.053, 0.003, -0.044)
H17: at (0.462, -0.005, -1.356); force (0.001, 0.015, -0.011)
H18: at (0.898, -1.431, 1.293); force (0.000, 0.001, 0.003)
H19: at (2.159, -0.844, 0.216); force (0.011, -0.008, -0.008)
H20: at (1.409, 1.480, 0.531); force (-0.005, 0.005, 0.000)
H21: at (1.769, 0.749, 2.084); force (0.000, 0.003, 0.003)
H22: at (-0.378, 2.027, 2.164); force (-0.002, 0.007, 0.004)
H23: at (-0.634, 0.323, 2.486); force (0.002, -0.002, -0.008)
H24: at (-2.351, 1.115, 0.940); force (-0.010, 0.003, 0.006)
H25: at (-1.591, -1.177, 0.568); force (-0.004, -0.013, 0.005)
H26: at (-1.957, -0.421, -0.967); force (0.006, -0.002, 0.008)

# C[C@@H](CCN(C)C)C(=O)OO

C1: at (-1.836, -0.199, -1.787); force (-0.024, 0.051, 0.001)
C2: at (-0.437, 0.390, -1.692); force (0.013, -0.010, 0.000)
C3: at (-0.303, 1.475, -0.615); force (0.017, 0.009, -0.010)
C4: at (-0.657, 0.985, 0.780); force (0.033, -0.001, 0.053)
N5: at (0.183, -0.132, 1.186); force (0.083, 0.053, -0.251)
C6: at (1.487, 0.322, 1.642); force (-0.007, -0.013, 0.030)
C7: at (-0.455, -0.925, 2.219); force (0.890, -3.106, -4.597)
C8: at (0.569, -0.724, -1.526); force (0.004, -0.001, 0.009)
O9: at (0.357, -1.911, -1.573); force (-0.005, -0.007, -0.003)
O10: at (1.824, -0.233, -1.424); force (-0.011, 0.019, 0.003)
O11: at (2.767, -1.309, -1.282); force (0.007, -0.004, -0.004)
H12: at (-1.921, -0.859, -2.646); force (-0.003, -0.014, -0.014)
H13: at (-2.077, -0.784, -0.902); force (0.002, -0.010, 0.012)
H14: at (-2.568, 0.603, -1.888); force (0.019, -0.022, 0.002)
H15: at (-0.184, 0.858, -2.647); force (0.000, -0.004, -0.003)
H16: at (-0.972, 2.296, -0.880); force (-0.009, 0.008, -0.001)
H17: at (0.710, 1.879, -0.630); force (-0.011, -0.007, -0.001)
H18: at (-0.590, 1.821, 1.495); force (-0.011, 0.011, -0.010)
H19: at (-1.693, 0.646, 0.791); force (-0.013, 0.000, -0.009)
H20: at (1.409, 0.936, 2.552); force (0.016, 0.009, -0.001)
H21: at (1.978, 0.906, 0.868); force (0.000, 0.000, 0.002)
H22: at (2.117, -0.540, 1.856); force (-0.009, 0.010, -0.008)
H23: at (-1.406, -1.311, 1.854); force (0.024, -0.080, -0.088)
H24: at (0.183, -1.771, 2.471); force (-0.004, -0.067, -0.102)
H25: at (-0.618, -0.418, 3.028); force (-0.999, 3.177, 4.983)
H26: at (2.154, -2.072, -1.360); force (-0.001, -0.002, 0.003)

# N=C/C=C\c1ccco1

N1: at (-1.404, 2.137, -2.583); force (-0.002, 0.120, -0.039)
C2: at (-0.941, 1.344, -1.689); force (1.078, 3.423, -0.208)
C3: at (0.041, 1.852, -0.741); force (0.023, 0.124, -0.020)
C4: at (0.641, 1.175, 0.258); force (0.013, -0.010, 0.021)
C5: at (0.493, -0.198, 0.668); force (-0.012, -0.012, -0.015)
C6: at (1.104, -0.874, 1.686); force (0.002, -0.018, 0.006)
C7: at (0.599, -2.208, 1.655); force (-0.010, 0.024, 0.000)
C8: at (-0.281, -2.247, 0.625); force (0.004, 0.001, -0.006)
O9: at (-0.361, -1.037, 0.010); force (0.002, 0.038, -0.007)
H10: at (-2.075, 1.646, -3.169); force (-0.011, -0.027, -0.006)
H11: at (-1.219, 0.388, -1.611); force (-1.082, -3.638, 0.280)
H12: at (0.298, 2.895, -0.880); force (0.003, -0.016, 0.005)
H13: at (1.352, 1.715, 0.871); force (-0.006, -0.003, -0.005)
H14: at (1.826, -0.460, 2.367); force (-0.001, 0.002, 0.001)
H15: at (0.851, -3.023, 2.309); force (0.006, -0.005, -0.003)
H16: at (-0.903, -3.021, 0.216); force (-0.005, -0.005, -0.003)